Conformers, calculated (isolated molecules, atoms numbered as in the SMILES, hydrogens last, ±0.1 kcal/mol)

O=C[C@@H]1CCC[C@@H](Cc2ccccc2)O1:

| conformer | shape | ΔE (kcal/mol) |
| --- | --- | --- |
| 1 | O1-C2-C3-C4 -27°; C6-C7-C8-C9 -170°; C7-C8-C9-C10 93°; C2 on C3 axial; C8 on C7 equatorial | 0.00 |
| 2 | O1-C2-C3-C4 -26°; C6-C7-C8-C9 -65°; C7-C8-C9-C10 103°; C2 on C3 axial; C8 on C7 equatorial | 0.00 |
| 3 | O1-C2-C3-C4 -27°; C6-C7-C8-C9 53°; C7-C8-C9-C10 76°; C2 on C3 axial; C8 on C7 equatorial | 0.48 |
| 4 | O1-C2-C3-C4 126°; C6-C7-C8-C9 -66°; C7-C8-C9-C10 106°; C2 on C3 axial; C8 on C7 equatorial | 0.97 |
| 5 | O1-C2-C3-C4 123°; C6-C7-C8-C9 -174°; C7-C8-C9-C10 93°; C2 on C3 axial; C8 on C7 equatorial | 2.08 |

O=C[C@@H]1CCC[C@H](Cc2ccccc2)O1:

| conformer | shape | ΔE (kcal/mol) |
| --- | --- | --- |
| 1 | O1-C2-C3-C4 -48°; C6-C7-C8-C9 64°; C7-C8-C9-C10 -100°; C2 on C3 equatorial; C8 on C7 equatorial | 0.00 |
| 2 | O1-C2-C3-C4 -39°; C6-C7-C8-C9 174°; C7-C8-C9-C10 89°; C2 on C3 equatorial; C8 on C7 equatorial | 0.21 |
| 3 | O1-C2-C3-C4 -43°; C6-C7-C8-C9 173°; C7-C8-C9-C10 84°; C2 on C3 equatorial; C8 on C7 equatorial | 0.23 |
| 4 | O1-C2-C3-C4 -58°; C6-C7-C8-C9 -55°; C7-C8-C9-C10 101°; C2 on C3 equatorial; C8 on C7 equatorial | 0.46 |

O=C[C@@H]1CCC[C@@H](Cl)O1:

| conformer | shape | ΔE (kcal/mol) |
| --- | --- | --- |
| 1 | O1-C2-C3-C4 -38°; C2 on C3 equatorial; Cl8 on C7 axial | 0.00 |
| 2 | O1-C2-C3-C4 117°; C2 on C3 equatorial; Cl8 on C7 axial | 2.13 |
| 3 | O1-C2-C3-C4 -28° | 4.52 |
| 4 | O1-C2-C3-C4 120° | 6.95 |

O=C[C@@H]1CCC[C@H](Cl)O1:

| conformer | shape | ΔE (kcal/mol) |
| --- | --- | --- |
| 1 | O1-C2-C3-C4 -25°; C2 on C3 axial; Cl8 on C7 axial | 0.00 |
| 2 | O1-C2-C3-C4 -48°; C2 on C3 equatorial; Cl8 on C7 equatorial | 1.86 |
| 3 | O1-C2-C3-C4 -76° | 4.09 |
| 4 | O1-C2-C3-C4 120°; C2 on C3 equatorial; Cl8 on C7 equatorial | 4.62 |
| 5 | O1-C2-C3-C4 155°; C2 on C3 axial; Cl8 on C7 axial | 5.57 |

O=C[C@@H]1CCC[C@@H](F)O1:

| conformer | shape | ΔE (kcal/mol) |
| --- | --- | --- |
| 1 | O1-C2-C3-C4 -42°; C2 on C3 equatorial; F8 on C7 axial | 0.00 |
| 2 | O1-C2-C3-C4 116°; C2 on C3 equatorial; F8 on C7 axial | 2.11 |
| 3 | O1-C2-C3-C4 -29° | 4.13 |
| 4 | O1-C2-C3-C4 -37° | 4.43 |

O=C[C@@H]1CCC[C@H](F)O1:

| conformer | shape | ΔE (kcal/mol) |
| --- | --- | --- |
| 1 | O1-C2-C3-C4 -49°; C2 on C3 equatorial; F8 on C7 equatorial | 0.00 |
| 2 | O1-C2-C3-C4 -73° | 1.49 |
| 3 | O1-C2-C3-C4 -39° | 1.63 |
| 4 | O1-C2-C3-C4 120°; C2 on C3 equatorial; F8 on C7 equatorial | 2.74 |